Reaction enthalpies from bond strengths, computed (gas phase, 298.15 K, bond dissociation enthalpies in kcal/mol, ±0.5 kcal/mol):

CN(C)C1CSCS1 + water (O) → OC1CSCS1 + dimethylamine (CNC)
Broken: C-N in CN(C)C1CSCS1 72.4, O-H in water (O) 118.6
Formed: C-O in OC1CSCS1 90.3, N-H in dimethylamine (CNC) 93.8
ΔH = 191.0 - 184.1 = 6.9 kcal/mol

OCC1(F)CCC(S)C1 + ammonia (N) → NF + OCC1CCC(S)C1
Broken: F-C in OCC1(F)CCC(S)C1 115.0, N-H in ammonia (N) 107.2
Formed: F-N in NF 69.7, C-H in OCC1CCC(S)C1 95.5
ΔH = 222.2 - 165.2 = 57.0 kcal/mol